**Reaction thermochemistry, calculated (gas phase, 298.15 K, ±1.7 to 4 kJ/mol)**

reaction,heat of reaction (kJ/mol),Gibbs energy of reaction (kJ/mol)
N#CCC1COOC1 + ClCl (chlorine) ⇌ N#CCC1COOC1Cl + Cl (hydrogen chloride),-130,-128
N#CCC1COOC1 + C (methane) ⇌ CC#N (acetonitrile) + CC1COOC1,4,-1
N#CC1CC(=O)N(Cc2ccccc2)C1 + ClCl (chlorine) ⇌ N#CC1CC(=O)N(Cc2cccc(Cl)c2)C1 + Cl (hydrogen chloride),-122,-119
N#CC1CC(=O)N(Cc2ccccc2)C1 + C (methane) ⇌ CN1CC(C#N)CC1=O + Cc1ccccc1 (toluene),20,5
NCS(=O)(=O)NCO + ClCl (chlorine) ⇌ NCS(=O)(=O)NC(O)Cl + Cl (hydrogen chloride),-119,-118
NCS(=O)(=O)NCO + ClCl (chlorine) ⇌ NC(Cl)S(=O)(=O)NCO + Cl (hydrogen chloride),-118,-113
NCC(=C=O)C(F)F + ClCl (chlorine) ⇌ NC(Cl)C(=C=O)C(F)F + Cl (hydrogen chloride),-137,-134
NCC(=C=O)C(F)F + C (methane) ⇌ CC(F)F + NCC=C=O,3,-6
Nc1cccc(OCC=O)c1 + [H][H] (hydrogen) ⇌ Nc1cccc(OCCO)c1,-86,-50
Nc1cccc(OCC=O)c1 + O[N+](=O)[O-] (nitric acid) ⇌ Nc1cc(OCC=O)ccc1[N+](=O)[O-] + O (water),-138,-132
CC=COC + Br (hydrogen bromide) ⇌ CCC(Br)OC,-76,-33
CC=COC + [H][H] (hydrogen) ⇌ CCCOC,-107,-72
NCNC(=O)c1ccccc1 + O[N+](=O)[O-] (nitric acid) ⇌ NCNC(=O)c1ccccc1[N+](=O)[O-] + O (water),-107,-100
NCNC(=O)c1ccccc1 + O[N+](=O)[O-] (nitric acid) ⇌ NCNC(=O)c1ccc([N+](=O)[O-])cc1 + O (water),-123,-117
CC#CC1C=CC1 + Cl (hydrogen chloride) ⇌ CC#CC1CC(Cl)C1,-88,-42
CC#CC1C=CC1 + Br (hydrogen bromide) ⇌ CC#CC1CCC1Br,-97,-52
N#CC(O)(CF)CC=O + O (water) ⇌ NC(=O)C(O)(CF)CC=O,-101,-53
N#CC(O)(CF)CC=O + ClCl (chlorine) ⇌ N#CC(O)(CF)C(Cl)C=O + Cl (hydrogen chloride),-96,-95
NC(=O)c1cccc(C(F)(F)F)c1 + C (methane) ⇌ Cc1cccc(C(N)=O)c1 + FC(F)F (fluoroform),20,9
NC(=O)c1cccc(C(F)(F)F)c1 + O (water) ⇌ N (ammonia) + O=C(O)c1cccc(C(F)(F)F)c1,1,1
COC(=O)c1c[nH]c(OC)n1 + O[N+](=O)[O-] (nitric acid) ⇌ COC(=O)c1nc(OC)[nH]c1[N+](=O)[O-] + O (water),-93,-87
COC(=O)c1c[nH]c(OC)n1 + ClCl (chlorine) ⇌ COC(=O)c1nc(OC)[nH]c1Cl + Cl (hydrogen chloride),-102,-100
C#CCNC(=O)c1cccc(C#C)c1 + O (water) ⇌ C#CCN (aminomethylacetylene) + C#Cc1cccc(C(=O)O)c1,17,13
C#CCNC(=O)c1cccc(C#C)c1 + ClCl (chlorine) ⇌ C#CCNC(=O)c1cccc(C#C)c1Cl + Cl (hydrogen chloride),-107,-103